Isomers (computed, isolated molecules, 298.15 K)

C6H8FNO2 (±0.2 kcal/mol):

isomer: ΔH relative to the lowest isomer listed (kcal/mol)
- O=C(C[C@@H]1CO1)/N=C/CF: 0.0
- O=C(C[C@@H]1CO1)/N=C\CF: 0.3

C13H14N4O4S (±0.3 kcal/mol):

- COc1cc(OCOc2nc[nH]n2)c(/C=N/O)c2c1CCS2: 0.0
- COc1cc(OCOc2nc[nH]n2)c(/C=N\O)c2c1CCS2: 5.1

C9H18N2O2 (±0.6 kcal/mol):

- CC(=O)CNC(=O)NCC(C)(C)C: 0.0
- CC(=O)O[C@@H]1CCC[C@H](N(C)C)N1: 20.4

C10H8N4OS (±0.7 kcal/mol):

- O[C@@H](c1ccc2scnc2c1)c1cnn[nH]1: 0.0
- O[C@@H](c1cncs1)n1nnc2ccccc21: 6.8
- c1nc2cc(COc3c[nH]nn3)ccc2s1: 9.5
- O[C@@H](c1nn[nH]n1)c1cccc2cscc12: 16.2
- c1ccc2c(OCc3nn[nH]n3)csc2c1: 16.5
- c1cnc(SCc2cnc3c(n2)OC3)cn1: 32.9
- C#Cc1ccccc1SCOc1nnn[nH]1: 61.0

C15H20BrF2NO4S (±0.3 kcal/mol):

- Cc1cc(OC(C)C)c(S)cc1[C@@](Br)(CC[C@@H](O)C(F)F)[N+](=O)[O-]: 0.0
- Cc1cc(OC(C)C)c(S)cc1[C@@](Br)(CC[C@H](O)C(F)F)[N+](=O)[O-]: 1.9

C6H13N3 (±0.4 kcal/mol):

- C1C[C@@H]2NCNC[C@@H]2N1: 0.0
- C=CN1CC[C@@H](N)[C@@H]1N: 0.1
- NC[C@@H]1C[C@H]2N[C@@]2(N)C1: 5.5
- C1C[C@@H]2CNN[C@H]2CN1: 15.7
- NN[C@@]12CC[C@@H]1CNC2: 29.0